Tautomeric equilibria (calculated, isolated molecules, 298.15 K, ±0.3 to 0.8 kcal/mol)

| tautomer A | tautomer B | ΔH (A to B) (kcal/mol) | ΔG (A to B) (kcal/mol) |
| --- | --- | --- | --- |
| CS(=O)(=O)CC=NCC(N)=O | CS(=O)(=O)CC=NC=C(N)O | 16.4 | 16.2 |
| CS(=O)(=O)CC=NCC(N)=O | CS(=O)(=O)CC=NCC(=N)O | 14.1 | 14.0 |
| CC(=O)NCC(O)CN[N+](=O)[O-] | C=C(O)NCC(O)CN[N+](=O)[O-] | 28.8 | 29.9 |
| CC(=O)NCC(O)CN[N+](=O)[O-] | CC(O)=NCC(O)CN[N+](=O)[O-] | 15.4 | 14.1 |
| O=C(Cc1ccc(Cl)cc1)ON=CCCl | OC(=Cc1ccc(Cl)cc1)ON=CCCl | 17.0 | 17.2 |
| COC(=O)CC(Cc1ccccc1)C(=O)NCF | COC(=O)CC(Cc1ccccc1)C(O)=NCF | 13.2 | 13.3 |
| COC(=O)CC(Cc1ccccc1)C(=O)NCF | COC(=O)CC(Cc1ccccc1)=C(O)NCF | 22.8 | 23.4 |
| COC(=O)CC(Cc1ccccc1)C(=O)NCF | COC(O)=CC(Cc1ccccc1)C(=O)NCF | 23.7 | 24.6 |
| COC(=O)CC(Cc1ccccc1)C(=O)NCF | COC(O)=CC(Cc1ccccc1)=C(O)NCF | 45.5 | 46.2 |
| Nc1ccc(C2COC2=O)cc1 | Nc1ccc(C2=C(O)OC2)cc1 | 27.7 | 27.1 |
| O=C(O)Cc1ncccc1Cc1ccccc1 | O=C(O)C=C1NC=CC=C1Cc1ccccc1 | 4.1 | 4.4 |
| O=C(O)Cc1ncccc1Cc1ccccc1 | OC(O)=Cc1ncccc1Cc1ccccc1 | 9.6 | 10.0 |
| CC(=O)CC(CCBr)C(F)(F)F | C=C(O)CC(CCBr)C(F)(F)F | 11.8 | 13.0 |
| CC(=O)CC(CCBr)C(F)(F)F | CC(O)=CC(CCBr)C(F)(F)F | 7.7 | 8.8 |
| Cc1nc(N)c[nH]1 | CC1=NCC(N)=N1 | 2.6 | 3.3 |
| Cc1nc(N)c[nH]1 | CC1=NC(=N)CN1 | 7.1 | 7.5 |
| Cc1nc(N)c[nH]1 | C=C1NC=C(N)N1 | 28.6 | 29.5 |
| Cc1nc(N)c[nH]1 | CC1=NCC(=N)N1 | 5.0 | 5.4 |
| C=CCCCCC(N)=O | C=CCCCCC(=N)O | 12.2 | 13.1 |
| C=CCCCCC(N)=O | C=CCCCC=C(N)O | 21.8 | 23.3 |
| CC(=O)NC1CCCCC1S(C)(=O)=O | CC(O)=NC1CCCCC1S(C)(=O)=O | 11.5 | 11.9 |
| CC(=O)NC1CCCCC1S(C)(=O)=O | C=C(O)NC1CCCCC1S(C)(=O)=O | 26.5 | 27.3 |
| Cc1nnc(C=NO)[nH]1 | CC1=NNC(=C=NO)N1 | 43.3 | 42.8 |
| Cc1nnc(C=NO)[nH]1 | Cc1nc(C=NO)n[nH]1 | -2.0 | -2.0 |
| Cc1nnc(C=NO)[nH]1 | CC1=NNC(=CN=O)N1 | 16.7 | 17.2 |
| Cc1nnc(C=NO)[nH]1 | Cc1nnc(CN=O)[nH]1 | 19.8 | 18.9 |
| CC(C)(C)CNC(=O)OCC=O | CC(C)(C)CN=C(O)OC=CO | 27.6 | 27.2 |
| CC(C)(C)CNC(=O)OCC=O | CC(C)(C)CN=C(O)OCC=O | 19.2 | 19.2 |
| CC(C)(C)CNC(=O)OCC=O | CC(C)(C)CNC(=O)OC=CO | 7.2 | 6.8 |